## Torsional profiles (computed, gas phase, the rest relaxed at each angle, atoms numbered as in the SMILES, hydrogens last, from a machine-learned potential, ±0.1 kcal/mol)

### CC[C@@H](O)Cl

C1-C2-C3-O4 angle (degrees)	energy (kcal/mol)
0	5.0
30	2.7
60	0.1
90	1.6
120	3.6
150	1.4
180	0.0
210	2.6
240	5.0
270	2.7
300	0.2
330	2.1

### SC1=NOCC1

H7-S1-C2-N3 angle (degrees)	energy (kcal/mol)
0	0.0
30	1.0
60	2.8
90	3.3
120	2.2
150	1.2
180	1.2
210	1.2
240	2.2
270	3.3
300	2.8
330	1.0